## Bond dissociation enthalpies (computed, gas phase, 298.15 K, ±0.02 eV)

### C=CC1COC(C)C1

{"bond": "C-H", "radicals_formed": "C=C[C]1COC(C)C1 + [H]", "bond_dissociation_enthalpy_ev": 3.588}
{"bond": "C-C", "radicals_formed": "C=CC1C[CH]OC1 + [CH3]", "bond_dissociation_enthalpy_ev": 3.734}
{"bond": "C-H", "radicals_formed": "C=CC1CO[C](C)C1 + [H]", "bond_dissociation_enthalpy_ev": 4.017}
{"bond": "C-H", "radicals_formed": "C=CC1[CH]OC(C)C1 + [H]", "bond_dissociation_enthalpy_ev": 4.041}
{"bond": "C-H", "radicals_formed": "C=CC1[CH]C(C)OC1 + [H]", "bond_dissociation_enthalpy_ev": 4.272}
{"bond": "C-C", "radicals_formed": "[CH]=C + CC1C[CH]CO1", "bond_dissociation_enthalpy_ev": 4.273}
{"bond": "C-H", "radicals_formed": "[CH2]C1CC(C=C)CO1 + [H]", "bond_dissociation_enthalpy_ev": 4.446}
{"bond": "C-H", "radicals_formed": "C=[C]C1COC(C)C1 + [H]", "bond_dissociation_enthalpy_ev": 4.696}
{"bond": "C-H", "radicals_formed": "[CH]=CC1COC(C)C1 + [H]", "bond_dissociation_enthalpy_ev": 4.827}

### C=CC1COC(C=C)C1

{"bond": "C-H", "radicals_formed": "C=C[C]1CC(C=C)CO1 + [H]", "bond_dissociation_enthalpy_ev": 3.388}
{"bond": "C-H", "radicals_formed": "C=C[C]1COC(C=C)C1 + [H]", "bond_dissociation_enthalpy_ev": 3.609}
{"bond": "C-H", "radicals_formed": "C=CC1[CH]OC(C=C)C1 + [H]", "bond_dissociation_enthalpy_ev": 4.058}
{"bond": "C-C", "radicals_formed": "C=CC1C[CH]OC1 + [CH]=C", "bond_dissociation_enthalpy_ev": 4.161}
{"bond": "C-H", "radicals_formed": "C=CC1[CH]C(C=C)OC1 + [H]", "bond_dissociation_enthalpy_ev": 4.287}
{"bond": "C-C", "radicals_formed": "[CH]=C + C=CC1C[CH]CO1", "bond_dissociation_enthalpy_ev": 4.291}
{"bond": "C-H", "radicals_formed": "C=[C]C1COC(C=C)C1 + [H]", "bond_dissociation_enthalpy_ev": 4.706}
{"bond": "C-H", "radicals_formed": "C=[C]C1CC(C=C)CO1 + [H]", "bond_dissociation_enthalpy_ev": 4.733}
{"bond": "C-H", "radicals_formed": "[CH]=CC1COC(C=C)C1 + [H]", "bond_dissociation_enthalpy_ev": 4.830}
{"bond": "C-H", "radicals_formed": "[CH]=CC1CC(C=C)CO1 + [H]", "bond_dissociation_enthalpy_ev": 4.837}

### C=CC1COC(CN)C1

{"bond": "C-C", "radicals_formed": "C=CC1C[CH]OC1 + [CH2]N", "bond_dissociation_enthalpy_ev": 3.452}
{"bond": "C-H", "radicals_formed": "C=C[C]1COC(CN)C1 + [H]", "bond_dissociation_enthalpy_ev": 3.608}
{"bond": "C-N", "radicals_formed": "[CH2]C1CC(C=C)CO1 + [NH2]", "bond_dissociation_enthalpy_ev": 3.798}
{"bond": "C-H", "radicals_formed": "C=CC1COC([CH]N)C1 + [H]", "bond_dissociation_enthalpy_ev": 3.988}
{"bond": "C-H", "radicals_formed": "C=CC1[CH]OC(CN)C1 + [H]", "bond_dissociation_enthalpy_ev": 4.064}
{"bond": "C-H", "radicals_formed": "C=CC1CO[C](CN)C1 + [H]", "bond_dissociation_enthalpy_ev": 4.073}
{"bond": "C-H", "radicals_formed": "C=CC1[CH]C(CN)OC1 + [H]", "bond_dissociation_enthalpy_ev": 4.278}
{"bond": "C-C", "radicals_formed": "[CH]=C + NCC1C[CH]CO1", "bond_dissociation_enthalpy_ev": 4.295}
{"bond": "N-H", "radicals_formed": "C=CC1COC(C[NH])C1 + [H]", "bond_dissociation_enthalpy_ev": 4.379}
{"bond": "C-H", "radicals_formed": "C=[C]C1COC(CN)C1 + [H]", "bond_dissociation_enthalpy_ev": 4.697}
{"bond": "C-H", "radicals_formed": "[CH]=CC1COC(CN)C1 + [H]", "bond_dissociation_enthalpy_ev": 4.825}

### C=CC1COC(F)C1

{"bond": "C-H", "radicals_formed": "C=C[C]1COC(F)C1 + [H]", "bond_dissociation_enthalpy_ev": 3.634}
{"bond": "C-H", "radicals_formed": "C=CC1[CH]OC(F)C1 + [H]", "bond_dissociation_enthalpy_ev": 4.159}
{"bond": "C-C", "radicals_formed": "[CH]=C + FC1C[CH]CO1", "bond_dissociation_enthalpy_ev": 4.301}
{"bond": "C-H", "radicals_formed": "C=CC1[CH]C(F)OC1 + [H]", "bond_dissociation_enthalpy_ev": 4.342}
{"bond": "C-H", "radicals_formed": "C=CC1CO[C](F)C1 + [H]", "bond_dissociation_enthalpy_ev": 4.355}
{"bond": "C-H", "radicals_formed": "C=[C]C1COC(F)C1 + [H]", "bond_dissociation_enthalpy_ev": 4.709}
{"bond": "C-H", "radicals_formed": "[CH]=CC1COC(F)C1 + [H]", "bond_dissociation_enthalpy_ev": 4.837}
{"bond": "C-F", "radicals_formed": "C=CC1C[CH]OC1 + [F]", "bond_dissociation_enthalpy_ev": 5.105}

### CC(=O)C1CC(C)CO1

{"bond": "C-C", "radicals_formed": "C[C]=O + CC1C[CH]OC1", "bond_dissociation_enthalpy_ev": 3.395}
{"bond": "C-H", "radicals_formed": "CC(=O)[C]1CC(C)CO1 + [H]", "bond_dissociation_enthalpy_ev": 3.470}
{"bond": "C-C", "radicals_formed": "[CH3] + CC1COC([C]=O)C1", "bond_dissociation_enthalpy_ev": 3.700}
{"bond": "C-C", "radicals_formed": "CC(=O)C1C[CH]CO1 + [CH3]", "bond_dissociation_enthalpy_ev": 3.835}
{"bond": "C-H", "radicals_formed": "CC(=O)C1CC(C)[CH]O1 + [H]", "bond_dissociation_enthalpy_ev": 4.082}
{"bond": "C-H", "radicals_formed": "[CH2]C(=O)C1CC(C)CO1 + [H]", "bond_dissociation_enthalpy_ev": 4.147}
{"bond": "C-H", "radicals_formed": "C[C]1COC(C(C)=O)C1 + [H]", "bond_dissociation_enthalpy_ev": 4.193}
{"bond": "C-H", "radicals_formed": "CC(=O)C1[CH]C(C)CO1 + [H]", "bond_dissociation_enthalpy_ev": 4.274}
{"bond": "C-H", "radicals_formed": "[CH2]C1COC(C(C)=O)C1 + [H]", "bond_dissociation_enthalpy_ev": 4.401}

### CC(=O)C1CC(N)CO1

{"bond": "C-C", "radicals_formed": "C[C]=O + NC1C[CH]OC1", "bond_dissociation_enthalpy_ev": 3.450}
{"bond": "C-H", "radicals_formed": "CC(=O)[C]1CC(N)CO1 + [H]", "bond_dissociation_enthalpy_ev": 3.550}
{"bond": "C-C", "radicals_formed": "[CH3] + NC1COC([C]=O)C1", "bond_dissociation_enthalpy_ev": 3.767}
{"bond": "C-N", "radicals_formed": "CC(=O)C1C[CH]CO1 + [NH2]", "bond_dissociation_enthalpy_ev": 3.768}
{"bond": "C-H", "radicals_formed": "CC(=O)C1C[C](N)CO1 + [H]", "bond_dissociation_enthalpy_ev": 4.086}
{"bond": "C-H", "radicals_formed": "CC(=O)C1CC(N)[CH]O1 + [H]", "bond_dissociation_enthalpy_ev": 4.114}
{"bond": "C-H", "radicals_formed": "[CH2]C(=O)C1CC(N)CO1 + [H]", "bond_dissociation_enthalpy_ev": 4.181}
{"bond": "C-H", "radicals_formed": "CC(=O)C1[CH]C(N)CO1 + [H]", "bond_dissociation_enthalpy_ev": 4.398}
{"bond": "N-H", "radicals_formed": "CC(=O)C1CC([NH])CO1 + [H]", "bond_dissociation_enthalpy_ev": 4.404}

### CC(=O)OC1CCOC1

{"bond": "C-O", "radicals_formed": "CC([O])=O + [CH]1CCOC1", "bond_dissociation_enthalpy_ev": 3.848}
{"bond": "C-H", "radicals_formed": "CC(=O)OC1[CH]OCC1 + [H]", "bond_dissociation_enthalpy_ev": 4.014}
{"bond": "C-H", "radicals_formed": "CC(=O)OC1C[CH]OC1 + [H]", "bond_dissociation_enthalpy_ev": 4.082}
{"bond": "C-C", "radicals_formed": "[CH3] + O=[C]OC1CCOC1", "bond_dissociation_enthalpy_ev": 4.096}
{"bond": "C-H", "radicals_formed": "[CH2]C(=O)OC1CCOC1 + [H]", "bond_dissociation_enthalpy_ev": 4.284}
{"bond": "C-H", "radicals_formed": "CC(=O)OC1[CH]COC1 + [H]", "bond_dissociation_enthalpy_ev": 4.301}
{"bond": "C-H", "radicals_formed": "CC(=O)O[C]1CCOC1 + [H]", "bond_dissociation_enthalpy_ev": 4.317}
{"bond": "C-O", "radicals_formed": "C[C]=O + [O]C1CCOC1", "bond_dissociation_enthalpy_ev": 4.345}

### CC(C)(C)C1CCOC1

{"bond": "C-C", "radicals_formed": "C[C](C)C + [CH]1CCOC1", "bond_dissociation_enthalpy_ev": 3.616}
{"bond": "C-C", "radicals_formed": "[CH3] + C[C](C)C1CCOC1", "bond_dissociation_enthalpy_ev": 3.750}
{"bond": "C-H", "radicals_formed": "CC(C)(C)C1[CH]OCC1 + [H]", "bond_dissociation_enthalpy_ev": 4.028}
{"bond": "C-H", "radicals_formed": "CC(C)(C)C1C[CH]OC1 + [H]", "bond_dissociation_enthalpy_ev": 4.064}
{"bond": "C-H", "radicals_formed": "CC(C)(C)[C]1CCOC1 + [H]", "bond_dissociation_enthalpy_ev": 4.155}
{"bond": "C-H", "radicals_formed": "CC(C)(C)C1[CH]COC1 + [H]", "bond_dissociation_enthalpy_ev": 4.221}
{"bond": "C-H", "radicals_formed": "[CH2]C(C)(C)C1CCOC1 + [H]", "bond_dissociation_enthalpy_ev": 4.395}